Isomers (calculated, gas phase, 298.15 K)

C17H24N2S2 (±0.013 eV):

isomer: enthalpy above the lowest of these (eV)
- c1cncc(NC[C@H]2C[C@H]3CSC[C@H]3[C@@H]3CCS[C@@H]3C2)c1: 0.125
- c1cncc(NC[C@H]2C[C@@H]3CSC[C@H]3[C@H]3CCS[C@@H]3C2)c1: 0.170
- c1cncc(NC[C@H]2C[C@H]3CSC[C@H]3[C@@H]3CCS[C@H]3C2)c1: 0.000
- c1cncc(NC[C@H]2C[C@H]3CSC[C@H]3[C@H]3CCS[C@H]3C2)c1: 0.205

C14H17N (±0.03 eV):

- CC(C)(C)c1ccc(-c2ccccc2)[nH]1: 0.000
- C=Cc1cccc2cc(C(C)(C)C)[nH]c12: 0.250
- CC(C)c1cccc2cc(C3CC3)[nH]c12: 0.729
- CC(C)c1cc2cccc(C3CC3)c2[nH]1: 0.664

C4H5NOS (±0.014 eV):

- N#CC[C@H](S)C=O: 0.311
- OCc1nccs1: 0.000

C13H17N (±0.03 eV):

- CC(C)(C)CC=C=Cc1ccncc1: 0.853
- CC(C)(C)C=C=Cc1ccc(N)cc1: 0.543
- Cc1ccc(/C=C/C=C/N(C)C)cc1: 0.499
- C=CC/C=C/N(C)Cc1ccccc1: 0.977
- Nc1ccc(/C=C/CC2CCC2)cc1: 0.524
- Nc1ccc(C/C=C/C2CCC2)cc1: 0.630
- C=CCCN(C)/C=C/c1ccccc1: 0.847
- CC(C)/N=C/C=C/Cc1ccccc1: 0.233
- CN(C)/C=C/C=C/Cc1ccccc1: 0.738
- Cc1ccc(/C=C/C=N/C(C)C)cc1: 0.004
- CC(C)/C=C/C=C/c1ccc(N)cc1: 0.000
- CN(/C=C/c1ccccc1)CC1CC1: 1.093

C15H20O3 (±0.03 eV):

- COc1ccc(/C=C/C(=O)OCC(C)(C)C)cc1: 0.000
- COc1ccc([C@H](O)/C=C/C(=O)C(C)(C)C)cc1: 0.662
- COc1ccc([C@H](O)CC(=O)CC2CCC2)cc1: 0.948

C17H18 (±0.012 eV):

- CCc1cccc(/C=C\Cc2ccccc2)c1: 0.060
- CCc1cccc(/C=C/Cc2ccccc2)c1: 0.000

C7H14F3N3O (±0.03 eV):

- ONC1(CNC(F)(F)F)CCNCC1: 0.424
- CO[C@]1(N)CC[C@@](NN)(C(F)(F)F)C1: 0.075
- NC[C@H]1CC[C@@H](NN)[C@H]1OC(F)(F)F: 0.000

C9H9FO2S (±0.01 eV):

- O=C1OC[C@H](CF)[C@H]1c1cccs1: 0.000
- O=C1OC[C@H](CF)[C@@H]1c1cccs1: 0.062